# Geometry (computed, isolated molecules, Å, at the energy minimum)

## C=C([C@@H]1[C@@H](C)[C@@](OC)(N(COCC)c2ncn[nH]2)[C@H]1N)S(N)(=O)=O, C13H24N6O4S

48
C13H24N6O4S
C -0.896 -3.382 -1.642
C -0.474 -2.132 -1.821
C -0.267 -1.102 -0.762
C -0.505 -1.471 0.710
C 0.576 -2.226 1.461
C -1.043 -0.014 0.931
O -2.250 0.054 1.661
C -2.087 -0.201 3.046
N -0.108 1.002 1.372
C 1.212 0.715 1.895
O 2.147 0.358 0.911
C 2.601 1.461 0.130
C 3.496 0.921 -0.957
C -0.531 2.318 1.438
N 0.271 3.362 1.580
C -0.609 4.403 1.604
N -1.877 4.078 1.484
N -1.811 2.721 1.407
C -1.318 0.037 -0.598
N -1.205 1.300 -1.266
S -0.121 -1.505 -3.433
N -0.264 -2.789 -4.438
O -1.165 -0.585 -3.771
O 1.245 -1.082 -3.427
H -1.112 -3.742 -0.646
H -1.027 -4.058 -2.472
H 0.724 -0.653 -0.863
H -1.436 -2.044 0.764
H 0.376 -2.271 2.532
H 0.599 -3.253 1.094
H 1.561 -1.797 1.298
H -1.421 0.530 3.509
H -3.071 -0.126 3.496
H -1.691 -1.206 3.212
H 1.162 -0.128 2.576
H 1.536 1.608 2.428
H 3.129 2.166 0.777
H 1.745 1.996 -0.291
H 2.947 0.248 -1.615
H 4.334 0.379 -0.524
H 3.887 1.742 -1.557
H -0.296 5.426 1.710
H -2.624 2.158 1.237
H -2.314 -0.372 -0.769
H -1.413 1.182 -2.249
H -0.260 1.658 -1.200
H -0.977 -2.630 -5.134
H 0.627 -3.059 -4.827

Rotational constants (GHz): 0.349, 0.160, 0.152

## C=C([C@@H]1[C@@H](C)[C@](OC)(N(COCC)c2ncn[nH]2)[C@@H]1N)S(N)(=O)=O, C13H24N6O4S

48
C13H24N6O4S
C 2.368 1.504 -2.228
C 1.126 1.944 -2.034
C 0.279 1.743 -0.823
C 0.876 1.000 0.387
C 1.594 1.838 1.423
C -0.549 0.437 0.646
O -1.184 1.370 1.493
C -2.568 1.152 1.720
N -0.640 -0.917 1.137
C 0.139 -1.289 2.296
O 0.831 -2.502 2.123
C 1.825 -2.442 1.102
C 2.488 -3.793 1.018
C -1.677 -1.748 0.803
N -2.709 -1.485 0.017
C -3.396 -2.665 0.032
N -2.874 -3.621 0.765
N -1.761 -3.012 1.267
C -0.882 0.707 -0.853
N -0.532 -0.412 -1.705
S 0.355 2.805 -3.367
N 0.006 4.271 -2.711
O 1.303 2.991 -4.417
O -0.901 2.158 -3.601
H 2.871 0.928 -1.465
H 2.889 1.712 -3.150
H -0.118 2.704 -0.494
H 1.487 0.174 0.025
H 2.405 2.388 0.944
H 2.033 1.240 2.222
H 0.910 2.556 1.871
H -2.921 2.016 2.274
H -3.122 1.052 0.787
H -2.732 0.252 2.315
H -0.503 -1.454 3.163
H 0.824 -0.469 2.503
H 2.552 -1.664 1.363
H 1.359 -2.170 0.151
H 3.264 -3.779 0.255
H 2.941 -4.059 1.971
H 1.762 -4.559 0.753
H -4.312 -2.810 -0.513
H -1.056 -3.521 1.771
H -1.875 1.120 -1.025
H -0.484 -0.077 -2.661
H -1.293 -1.080 -1.673
H 0.584 5.000 -3.101
H -0.982 4.471 -2.776

Rotational constants (GHz): 0.359, 0.144, 0.132

## C=C([C@@H]1[C@@H](C)[C@](OC)(N(COCC)c2ncn[nH]2)[C@H]1N)S(N)(=O)=O, C13H24N6O4S

48
C13H24N6O4S
C 0.141 -1.387 -3.372
C 0.711 -1.876 -2.272
C 0.220 -1.719 -0.870
C -1.124 -1.015 -0.590
C -2.315 -1.943 -0.489
C -0.472 -0.379 0.676
O -0.592 -1.153 1.844
C -1.806 -0.980 2.568
N -0.700 1.034 0.905
C 0.205 1.707 1.811
O 0.577 2.989 1.364
C 1.337 3.008 0.156
C 2.780 2.598 0.369
C -1.941 1.610 0.744
N -3.051 1.040 0.311
C -3.939 2.078 0.333
N -3.463 3.228 0.750
N -2.164 2.912 1.018
C 0.928 -0.720 0.068
N 2.002 -1.267 0.864
S 2.167 -2.876 -2.452
N 3.368 -2.064 -1.712
O 2.505 -2.945 -3.835
O 1.933 -4.049 -1.672
H 0.576 -1.578 -4.342
H -0.772 -0.810 -3.317
H 0.217 -2.698 -0.385
H -1.310 -0.216 -1.308
H -2.152 -2.686 0.291
H -3.230 -1.395 -0.288
H -2.425 -2.478 -1.433
H -1.824 -0.009 3.067
H -2.678 -1.056 1.923
H -1.824 -1.766 3.317
H 1.067 1.055 1.949
H -0.261 1.883 2.783
H 0.848 2.380 -0.592
H 1.287 4.038 -0.189
H 3.247 3.229 1.123
H 3.332 2.706 -0.564
H 2.870 1.559 0.683
H -4.967 1.967 0.038
H -1.484 3.609 1.270
H 1.287 0.140 -0.498
H 1.638 -2.003 1.458
H 2.411 -0.574 1.477
H 3.678 -1.267 -2.248
H 3.163 -1.861 -0.732

Rotational constants (GHz): 0.368, 0.147, 0.130

## CS[C@@H]1N[C@@H]1c1ccc(F)cc1, C9H10FNS

22
C9H10FNS
C 1.593 -1.571 1.631
S 0.041 -2.344 1.140
C -1.055 -1.084 1.739
N -2.267 -0.886 0.951
C -1.284 0.199 1.002
C -0.570 0.557 -0.249
C 0.251 1.684 -0.260
C 0.967 2.037 -1.397
C 0.842 1.243 -2.522
F 1.531 1.573 -3.628
C 0.028 0.125 -2.550
C -0.679 -0.216 -1.403
H 1.622 -1.403 2.706
H 2.390 -2.259 1.361
H 1.732 -0.631 1.100
H -1.144 -1.036 2.819
H -3.054 -0.691 1.557
H -1.517 1.043 1.642
H 0.334 2.295 0.631
H 1.608 2.906 -1.421
H -0.044 -0.461 -3.455
H -1.325 -1.081 -1.395

Rotational constants (GHz): 1.550, 0.480, 0.448

## NCOC(=O)CO, C3H7NO3

14
C3H7NO3
N -2.309 0.366 -1.488
C -1.423 0.719 -0.449
O -0.265 -0.182 -0.425
C 0.606 0.047 0.552
O 0.491 0.912 1.389
C 1.784 -0.895 0.514
O 2.657 -0.635 1.576
H -2.685 -0.562 -1.369
H -1.876 0.432 -2.397
H -1.910 0.648 0.519
H -1.044 1.727 -0.589
H 1.409 -1.919 0.559
H 2.288 -0.769 -0.447
H 2.277 0.111 2.056

Rotational constants (GHz): 8.733, 1.278, 1.138

## C#CCS(=O)(=O)c1cc(OC(F)(F)F)nnn1, C7H4F3N3O3S

21
C7H4F3N3O3S
C -2.550 -1.496 -1.876
C -2.414 -1.847 -0.733
C -2.209 -2.232 0.650
S -0.485 -2.156 1.113
O -0.409 -2.361 2.523
O 0.303 -2.932 0.209
C -0.088 -0.445 0.775
C 1.044 -0.125 0.073
C 1.227 1.247 -0.047
O 2.333 1.654 -0.716
C 2.591 2.998 -0.878
F 3.722 3.062 -1.552
F 2.746 3.613 0.277
F 1.646 3.602 -1.572
N 0.385 2.138 0.440
N -0.703 1.730 1.088
N -0.944 0.456 1.270
H -2.684 -1.197 -2.887
H -2.485 -3.269 0.843
H -2.736 -1.578 1.344
H 1.712 -0.862 -0.344

Rotational constants (GHz): 0.943, 0.214, 0.208